Calculated reaction enthalpies from bond strengths (gas phase, 298.15 K, bond dissociation enthalpies in kcal/mol, ±0.5 kcal/mol)

C#CCC[N+](C)(C)[O-] + chlorine, ClCl → chloroacetylene, C#CCl + C[N+](C)([O-])CCCl
Broken: C-C in C#CCC[N+](C)(C)[O-] 124.8, Cl-Cl in chlorine, ClCl 57.8
Formed: C-Cl in chloroacetylene, C#CCl 109.6, C-Cl in C[N+](C)([O-])CCCl 83.8
ΔH = 182.6 - 193.4 = -10.8 kcal/mol

C=C(C)CC[N+](C)(C)[O-] + chloromethane, CCl → isobutene, C=C(C)C + C[N+](C)([O-])CCCl
Broken: C-C in C=C(C)CC[N+](C)(C)[O-] 98.1, C-Cl in chloromethane, CCl 83.6
Formed: C-C in isobutene, C=C(C)C 99.2, C-Cl in C[N+](C)([O-])CCCl 83.8
ΔH = 181.7 - 183.0 = -1.3 kcal/mol